Computed tautomeric equilibria (gas phase, 298.15 K, ±1.8 kJ/mol)

tautomer A,tautomer B,ΔH (A to B) (kJ/mol),ΔG (A to B) (kJ/mol),B at equilibrium (%)
N=C(O)N1C=CNC=C1,NC(=O)N1C=CNC=C1,-66,-65,>99
OC(O)=CN1C=CNC=C1,O=C(O)CN1C=CNC=C1,-82,-81,>99